# Acidities (computed, gas phase, 298.15 K, from a machine-learned potential, ±0.5 kcal/mol)

## C#CC1CCN(N)C1

{"ion_formed": "[C-]#CC1CCN(N)C1", "atom": "C", "deprotonation_enthalpy_kcal_per_mol": 377.1}
{"ion_formed": "C#CC1CCN([NH-])C1", "atom": "N", "deprotonation_enthalpy_kcal_per_mol": 387.4}

## C#CC1CCN(NC(C)=O)C1

{"ion_formed": "C#CC1CCN([N-]C(C)=O)C1", "atom": "N", "deprotonation_enthalpy_kcal_per_mol": 352.1}
{"ion_formed": "C#CC1CCN(NC([CH2-])=O)C1", "atom": "C", "deprotonation_enthalpy_kcal_per_mol": 369.2}
{"ion_formed": "[C-]#CC1CCN(NC(C)=O)C1", "atom": "C", "deprotonation_enthalpy_kcal_per_mol": 372.4}